Geometry and vibrations, computed (gas phase, Å, at the energy minimum)

C[Si](C)(C)[C@@H]1CCN[C@H](F)C1, C8H18FNSi:

Harmonic vibrations (cm^-1): 25, 82, 103, 146, 156, 158, 164, 180, 185, 198, 215, 260, 298, 329, 364, 415, 453, 532, 552, 628, 676, 696, 700, 724, 763, 783, 831, 849, 860, 862, 881, 895, 950, 982, 1002, 1078, 1088, 1119, 1134, 1178, 1195, 1208, 1274, 1287, 1288, 1296, 1299, 1309, 1351, 1363, 1379, 1388, 1440, 1459, 1460, 1462, 1471, 1472, 1477, 1478, 1488, 1497, 1513, 2942, 2956, 2974, 3026, 3027, 3028, 3032, 3043, 3083, 3089, 3098, 3107, 3108, 3109, 3112, 3112, 3114, 3522
Zero-point energy: 663 kJ/mol
Entropy at 298.15 K (vibrations below 60 cm^-1 counted as 60): 484.3 J/(mol K)
Rotational constants (GHz): 1.532, 0.552, 0.476

29
C[Si](C)(C)[C@@H]1CCN[C@H](F)C1
H 0.9437 1.9148 -0.6805
H -0.2366 1.8686 0.6360
C -2.5199 0.1907 -0.5627
F 1.8638 3.0280 1.5131
H -1.2870 -2.8226 -0.5246
C 1.3668 -0.4216 2.3653
C 1.7624 1.6697 1.2671
H -1.7763 -2.5527 -2.1936
H -1.2369 0.1152 -3.5859
H 2.3110 -0.8478 1.9930
H -0.0687 -2.7330 -1.7976
C 0.4783 -0.0947 0.0360
H 2.7418 1.3634 0.8705
H -2.4844 1.2700 -0.4086
H 2.1526 1.2753 3.1942
C 0.2540 -0.7741 1.3922
C -0.4842 0.3579 -2.8340
H 1.4058 -0.5013 -0.3925
H 0.2057 -1.8584 1.2762
C -1.0143 -2.3139 -1.4499
H -3.3222 -0.0149 -1.2733
H -0.4533 1.4438 -2.7380
N 1.4425 1.0311 2.5152
H 0.4835 0.0274 -3.2149
H -0.6957 -0.4430 1.8200
C 0.6773 1.4116 0.2498
Si -0.8911 -0.4642 -1.2053
H -2.7922 -0.2735 0.3859
H 1.1737 -0.8519 3.3470

CS[C@@H]1N[C@H]1[SiH3], C3H9NSSi:

Harmonic vibrations (cm^-1): 73, 108, 137, 150, 164, 256, 303, 402, 598, 632, 728, 754, 774, 846, 902, 941, 961, 967, 977, 979, 1040, 1094, 1141, 1200, 1248, 1308, 1358, 1383, 1477, 1490, 2250, 2260, 2268, 3049, 3124, 3139, 3143, 3150, 3482
Zero-point energy: 301 kJ/mol
Entropy at 298.15 K (vibrations below 60 cm^-1 counted as 60): 379.7 J/(mol K)
Rotational constants (GHz): 7.023, 1.019, 0.973

15
CS[C@@H]1N[C@H]1[SiH3]
C 0.0880 0.2853 0.0072
N -0.4819 -0.8624 -0.6957
H -0.5724 -1.1657 1.4743
H 1.3708 -3.4971 0.5303
H -2.0277 3.2627 -0.4145
C -1.3583 2.4654 -0.7271
H 2.4306 -1.8443 1.9148
H 0.9876 0.6821 -0.4479
S -0.9727 1.4944 0.7440
H -0.4544 2.9040 -1.1433
H -1.8550 1.8537 -1.4759
H 2.5177 -1.6316 -0.4863
Si 1.6909 -2.0627 0.6553
C 0.1283 -1.0528 0.6530
H -1.4917 -0.8309 -0.5882